**Calculated effects of one substituent (gas phase, 298.15 K, from a machine-learned potential, ±2 kJ/mol)**

**Bond dissociation enthalpy**

{"substituent": "methylsulfonyl", "molecule": "CP(C)CC(CO)S(C)(=O)=O", "product": "CP(C)C[C](CO)S(C)(=O)=O + [H]", "bond_dissociation_enthalpy_kj_per_mol": 403}
{"substituent": "cyclobutyl", "molecule": "CP(C)CC(CO)C1CCC1", "product": "CP(C)C[C](CO)C1CCC1 + [H]", "bond_dissociation_enthalpy_kj_per_mol": 402}
{"substituent": "H", "molecule": "CP(C)CCCO", "product": "CP(C)C[CH]CO + [H]", "bond_dissociation_enthalpy_kj_per_mol": 408}
{"substituent": "aminomethyl", "molecule": "CP(C)CC(CN)CO", "product": "CP(C)C[C](CN)CO + [H]", "bond_dissociation_enthalpy_kj_per_mol": 409}
{"substituent": "cyclopropyl", "molecule": "CP(C)CC(CO)C1CC1", "product": "CP(C)C[C](CO)C1CC1 + [H]", "bond_dissociation_enthalpy_kj_per_mol": 397}
{"substituent": "isopropyl", "molecule": "CC(C)C(CO)CP(C)C", "product": "CC(C)[C](CO)CP(C)C + [H]", "bond_dissociation_enthalpy_kj_per_mol": 400}
{"substituent": "allyl", "molecule": "C=CCC(CO)CP(C)C", "product": "C=CC[C](CO)CP(C)C + [H]", "bond_dissociation_enthalpy_kj_per_mol": 395}

{"substituent": "dihydroxyboryl", "molecule": "O=C(CCC(=O)C(F)F)B(O)O", "product": "[CH2]C(=O)B(O)O + [CH2]C(=O)C(F)F", "bond_dissociation_enthalpy_kj_per_mol": 312}
{"substituent": "acetoxy", "molecule": "CC(=O)OC(=O)CCC(=O)C(F)F", "product": "[CH2]C(=O)OC(C)=O + [CH2]C(=O)C(F)F", "bond_dissociation_enthalpy_kj_per_mol": 337}
{"substituent": "H", "molecule": "O=CCCC(=O)C(F)F", "product": "[CH2]C=O + [CH2]C(=O)C(F)F", "bond_dissociation_enthalpy_kj_per_mol": 323}
{"substituent": "carbamoyl", "molecule": "NC(=O)C(=O)CCC(=O)C(F)F", "product": "[CH2]C(=O)C(N)=O + [CH2]C(=O)C(F)F", "bond_dissociation_enthalpy_kj_per_mol": 323}
{"substituent": "acetyl", "molecule": "CC(=O)C(=O)CCC(=O)C(F)F", "product": "[CH2]C(=O)C(C)=O + [CH2]C(=O)C(F)F", "bond_dissociation_enthalpy_kj_per_mol": 325}
{"substituent": "4-chlorophenyl", "molecule": "O=C(CCC(=O)C(F)F)c1ccc(Cl)cc1", "product": "[CH2]C(=O)c1ccc(Cl)cc1 + [CH2]C(=O)C(F)F", "bond_dissociation_enthalpy_kj_per_mol": 332}

**Proton affinity**

{"substituent": "ethynyl", "molecule": "C#CCNC(=O)C(N)C(C)=O", "product": "C#CCNC(=[OH+])C(N)C(C)=O", "proton_affinity_kj_per_mol": 906}
{"substituent": "methoxy", "molecule": "COCNC(=O)C(N)C(C)=O", "product": "COCNC(=[OH+])C(N)C(C)=O", "proton_affinity_kj_per_mol": 902}
{"substituent": "chloro", "molecule": "CC(=O)C(N)C(=O)NCCl", "product": "CC(=O)C(N)C(=[OH+])NCCl", "proton_affinity_kj_per_mol": 884}
{"substituent": "bromo", "molecule": "CC(=O)C(N)C(=O)NCBr", "product": "CC(=O)C(N)C(=[OH+])NCBr", "proton_affinity_kj_per_mol": 885}
{"substituent": "mercapto", "molecule": "CC(=O)C(N)C(=O)NCS", "product": "CC(=O)C(N)C(=[OH+])NCS", "proton_affinity_kj_per_mol": 896}
{"substituent": "fluoro", "molecule": "CC(=O)C(N)C(=O)NCF", "product": "CC(=O)C(N)C(=[OH+])NCF", "proton_affinity_kj_per_mol": 878}
{"substituent": "methylthio", "molecule": "CSCNC(=O)C(N)C(C)=O", "product": "CSCNC(=[OH+])C(N)C(C)=O", "proton_affinity_kj_per_mol": 905}
{"substituent": "ethyl", "molecule": "CCCNC(=O)C(N)C(C)=O", "product": "CCCNC(=[OH+])C(N)C(C)=O", "proton_affinity_kj_per_mol": 920}
{"substituent": "nitro", "molecule": "CC(=O)C(N)C(=O)NC[N+](=O)[O-]", "product": "CC(=O)C(N)C(=[OH+])NC[N+](=O)[O-]", "proton_affinity_kj_per_mol": 864}
{"substituent": "tert-butyl", "molecule": "CC(=O)C(N)C(=O)NCC(C)(C)C", "product": "CC(=O)C(N)C(=[OH+])NCC(C)(C)C", "proton_affinity_kj_per_mol": 925}
{"substituent": "acetamido", "molecule": "CC(=O)NCNC(=O)C(N)C(C)=O", "product": "CC(=O)NCNC(=[OH+])C(N)C(C)=O", "proton_affinity_kj_per_mol": 944}
{"substituent": "methoxycarbonyl", "molecule": "COC(=O)CNC(=O)C(N)C(C)=O", "product": "COC(=O)CNC(=[OH+])C(N)C(C)=O", "proton_affinity_kj_per_mol": 914}
{"substituent": "formyl", "molecule": "CC(=O)C(N)C(=O)NCC=O", "product": "CC(=O)C(N)C(=[OH+])NCC=O", "proton_affinity_kj_per_mol": 906}
{"substituent": "methyl", "molecule": "CCNC(=O)C(N)C(C)=O", "product": "CCNC(=[OH+])C(N)C(C)=O", "proton_affinity_kj_per_mol": 917}
{"substituent": "carbamoyl", "molecule": "CC(=O)C(N)C(=O)NCC(N)=O", "product": "CC(=O)C(N)C(=[OH+])NCC(N)=O", "proton_affinity_kj_per_mol": 925}
{"substituent": "carboxy", "molecule": "CC(=O)C(N)C(=O)NCC(=O)O", "product": "CC(=O)C(N)C(=[OH+])NCC(=O)O", "proton_affinity_kj_per_mol": 896}
{"substituent": "phenyl", "molecule": "CC(=O)C(N)C(=O)NCc1ccccc1", "product": "CC(=O)C(N)C(=[OH+])NCc1ccccc1", "proton_affinity_kj_per_mol": 919}
{"substituent": "H", "molecule": "CNC(=O)C(N)C(C)=O", "product": "CNC(=[OH+])C(N)C(C)=O", "proton_affinity_kj_per_mol": 915}
{"substituent": "dimethylamino", "molecule": "CC(=O)C(N)C(=O)NCN(C)C", "product": "CC(=O)C(N)C(=[OH+])NCN(C)C", "proton_affinity_kj_per_mol": 912}
{"substituent": "cyclopropyl", "molecule": "CC(=O)C(N)C(=O)NCC1CC1", "product": "CC(=O)C(N)C(=[OH+])NCC1CC1", "proton_affinity_kj_per_mol": 922}
{"substituent": "vinyl", "molecule": "C=CCNC(=O)C(N)C(C)=O", "product": "C=CCNC(=[OH+])C(N)C(C)=O", "proton_affinity_kj_per_mol": 915}
{"substituent": "isopropyl", "molecule": "CC(=O)C(N)C(=O)NCC(C)C", "product": "CC(=O)C(N)C(=[OH+])NCC(C)C", "proton_affinity_kj_per_mol": 923}
{"substituent": "acetoxy", "molecule": "CC(=O)OCNC(=O)C(N)C(C)=O", "product": "CC(=O)OCNC(=[OH+])C(N)C(C)=O", "proton_affinity_kj_per_mol": 908}
{"substituent": "benzyl", "molecule": "CC(=O)C(N)C(=O)NCCc1ccccc1", "product": "CC(=O)C(N)C(=[OH+])NCCc1ccccc1", "proton_affinity_kj_per_mol": 929}
{"substituent": "hydroxy", "molecule": "CC(=O)C(N)C(=O)NCO", "product": "CC(=O)C(N)C(=[OH+])NCO", "proton_affinity_kj_per_mol": 891}
{"substituent": "cyano", "molecule": "CC(=O)C(N)C(=O)NCC#N", "product": "CC(=O)C(N)C(=[OH+])NCC#N", "proton_affinity_kj_per_mol": 871}
{"substituent": "trifluoromethyl", "molecule": "CC(=O)C(N)C(=O)NCC(F)(F)F", "product": "CC(=O)C(N)C(=[OH+])NCC(F)(F)F", "proton_affinity_kj_per_mol": 881}
{"substituent": "methylsulfonyl", "molecule": "CC(=O)C(N)C(=O)NCS(C)(=O)=O", "product": "CC(=O)C(N)C(=[OH+])NCS(C)(=O)=O", "proton_affinity_kj_per_mol": 886}
{"substituent": "4-nitrophenyl", "molecule": "CC(=O)C(N)C(=O)NCc1ccc([N+](=O)[O-])cc1", "product": "CC(=O)C(N)C(=[OH+])NCc1ccc([N+](=O)[O-])cc1", "proton_affinity_kj_per_mol": 896}
{"substituent": "acetyl", "molecule": "CC(=O)CNC(=O)C(N)C(C)=O", "product": "CC(=O)CNC(=[OH+])C(N)C(C)=O", "proton_affinity_kj_per_mol": 911}
{"substituent": "hydroxymethyl", "molecule": "CC(=O)C(N)C(=O)NCCO", "product": "CC(=O)C(N)C(=[OH+])NCCO", "proton_affinity_kj_per_mol": 922}
{"substituent": "amino", "molecule": "CC(=O)C(N)C(=O)NCN", "product": "CC(=O)C(N)C(=[OH+])NCN", "proton_affinity_kj_per_mol": 918}
{"substituent": "aminomethyl", "molecule": "CC(=O)C(N)C(=O)NCCN", "product": "CC(=O)C(N)C(=[OH+])NCCN", "proton_affinity_kj_per_mol": 935}